Tautomeric equilibria, calculated (isolated molecules, 298.15 K, ±1.9 kJ/mol)

| tautomer A | tautomer B | ΔH (A to B) (kJ/mol) | ΔG (A to B) (kJ/mol) | B at equilibrium (%) |
| --- | --- | --- | --- | --- |
| C=C(O)c1nc(C#N)cs1 | CC(=O)c1nc(C#N)cs1 | -40.0 | -43.4 | >99 |